# Tautomeric equilibria, calculated (isolated molecules, 298.15 K, ±1.2 kJ/mol)

| tautomer A | tautomer B | ΔH (A to B) (kJ/mol) | ΔG (A to B) (kJ/mol) |
| --- | --- | --- | --- |
| Cc1cn[nH]n1 | Cc1c[nH]nn1 | 14 | 15 |
| Cc1cnn[nH]1 | Cc1c[nH]nn1 | -1 | -1 |